## Conformers of C#Cc1ccc(S)nc1, computed (isolated molecules, atoms numbered as in the SMILES, hydrogens last, ±0.1 kcal/mol)

conformer  shape               energy above the lowest (kcal/mol)
1          C5-C6-S7-H13 -179°  0.00
2          C5-C6-S7-H13 1°     0.99

14
C#Cc1ccc(S)nc1 conformer 1, 0.00 kcal/mol
C 3.4097 -0.4741 -0.8258
C 2.2467 -0.3119 -0.5474
C 0.8723 -0.1210 -0.2141
C -0.0657 0.2915 -1.1663
C -1.3818 0.4589 -0.7864
C -1.7280 0.2064 0.5447
S -3.4045 0.4145 1.0329
N -0.8511 -0.1856 1.4670
C 0.4170 -0.3419 1.0861
H 4.4331 -0.6156 -1.0697
H 0.2437 0.4744 -2.1850
H -2.1315 0.7777 -1.4959
H -3.1704 0.0880 2.3077
H 1.1106 -0.6614 1.8523

14
C#Cc1ccc(S)nc1 conformer 2, 0.99 kcal/mol
C 2.8687 1.8366 -1.0438
C 1.9178 1.2118 -0.6410
C 0.7999 0.4653 -0.1621
C -0.3473 0.2777 -0.9395
C -1.3970 -0.4603 -0.4287
C -1.2678 -0.9965 0.8556
S -2.5220 -1.9589 1.6269
N -0.1854 -0.8257 1.6128
C 0.8182 -0.1107 1.1091
H 3.7053 2.3871 -1.3955
H -0.4049 0.7088 -1.9285
H -2.2948 -0.6188 -1.0074
H -3.3763 -1.9300 0.5986
H 1.6856 0.0136 1.7434